# Computed reaction thermochemistry (gas phase, 298.15 K, machine-learned potential, ±0.9 kcal/mol)

| reaction | type | reaction enthalpy (kcal/mol) |
| --- | --- | --- |
| NC(=O)CC(=O)C(=O)CCc1ccccc1 ⇌ N#CCC(=O)C(=O)CCc1ccccc1 + water (O) | reverse of the addition of water to the C≡N bond | 19.7 |
| N#CCC(=O)C(O)(C#N)CCc1ccccc1 ⇌ N#CCC(=O)C(=O)CCc1ccccc1 + hydrogen cyanide (C#N) | reverse of the addition of hydrogen cyanide to the carbonyl group | 13.0 |
| N#CCC(=O)C(=O)CCc1ccccc1Cl + hydrogen chloride (Cl) ⇌ N#CCC(=O)C(=O)CCc1ccccc1 + chlorine (ClCl) | reverse of the chlorination of the aromatic ring | 29.4 |
| N#CCC(=NO)C(=O)CCc1ccccc1 + water (O) ⇌ N#CCC(=O)C(=O)CCc1ccccc1 + hydroxylamine (NO) | reverse of the oxime formation | 15.0 |
| N#CCC(=O)C(CCc1ccccc1)=NO + water (O) ⇌ N#CCC(=O)C(=O)CCc1ccccc1 + hydroxylamine (NO) | reverse of the oxime formation | 16.0 |
| CC(=O)C(=O)CC#N + ethylbenzene (CCc1ccccc1) ⇌ N#CCC(=O)C(=O)CCc1ccccc1 + methane (C) | reverse of the exchange of groups with methane | -3.7 |
| N#CCC(O)(O)C(=O)CCc1ccccc1 ⇌ N#CCC(=O)C(=O)CCc1ccccc1 + water (O) | reverse of the hydration of the carbonyl group | 10.7 |
| N#CCC(=O)C(O)CCc1ccccc1 ⇌ N#CCC(=O)C(=O)CCc1ccccc1 + hydrogen ([H][H]) | reverse of the hydrogenation of the C=O bond | 19.5 |